Acidities of C#COCCC1COc2cc(CN)c(N)nc2C1 (calculated, isolated molecules, 298.15 K, machine-learned potential, ±3 kJ/mol):

{"ion_formed": "C#COCCC1COc2cc(CN)c([NH-])nc2C1", "atom": "N", "deprotonation_enthalpy_kj_per_mol": 1518.0}
{"ion_formed": "[C-]#COCCC1COc2cc(CN)c(N)nc2C1", "atom": "C", "deprotonation_enthalpy_kj_per_mol": 1573.4}